## Computed conformers (isolated molecules, atoms numbered as in the SMILES, hydrogens last, ±0.4 kJ/mol)

### CSc1cncc(C=O)c1

| conformer | shape | relative energy (kJ/mol) |
| --- | --- | --- |
| 1 | C1-S2-C3-C4 -180°; C6-C7-C8-O9 180° | 0.0 |
| 2 | C1-S2-C3-C4 -1°; C6-C7-C8-O9 180° | 3.2 |
| 3 | C1-S2-C3-C4 -69°; C6-C7-C8-O9 0° | 9.5 |

### CSc1cncc(CN)c1

| conformer | shape | relative energy (kJ/mol) |
| --- | --- | --- |
| 1 | C1-S2-C3-C4 178°; C6-C7-C8-N9 139°; C7-C8-N9-H18 -66° | 0.0 |
| 2 | C1-S2-C3-C4 1°; C6-C7-C8-N9 -86°; C7-C8-N9-H18 -57° | 2.7 |
| 3 | C1-S2-C3-C4 -49°; C6-C7-C8-N9 -134°; C7-C8-N9-H18 67° | 5.0 |
| 4 | C1-S2-C3-C4 55°; C6-C7-C8-N9 -131°; C7-C8-N9-H18 67° | 5.1 |
| 5 | C1-S2-C3-C4 -122°; C6-C7-C8-N9 -95°; C7-C8-N9-H18 -58° | 6.5 |

### CSc1cncc(Cc2ccccc2)c1

| conformer | shape | relative energy (kJ/mol) |
| --- | --- | --- |
| 1 | C1-S2-C3-C4 177°; C6-C7-C8-C9 -123°; C7-C8-C9-C10 -119° | 0.0 |
| 2 | C1-S2-C3-C4 -2°; C6-C7-C8-C9 -135°; C7-C8-C9-C10 65° | 1.2 |
| 3 | C1-S2-C3-C4 1°; C6-C7-C8-C9 -72°; C7-C8-C9-C10 -68° | 2.8 |
| 4 | C1-S2-C3-C4 -4°; C6-C7-C8-C9 -66°; C7-C8-C9-C10 -67° | 2.8 |
| 5 | C1-S2-C3-C4 -128°; C6-C7-C8-C9 124°; C7-C8-C9-C10 -67° | 3.5 |

### CSc1cncc(F)c1

| conformer | shape | relative energy (kJ/mol) |
| --- | --- | --- |
| 1 | C1-S2-C3-C4 179° | 0.0 |
| 2 | C1-S2-C3-C4 -4° | 0.3 |

### CSc1cncc(N(C)C)c1

| conformer | shape | relative energy (kJ/mol) |
| --- | --- | --- |
| 1 | C1-S2-C3-C4 -44°; C6-C7-N8-C9 163° | 0.0 |
| 2 | C1-S2-C3-C4 97°; C6-C7-N8-C9 -19° | 0.6 |
| 3 | C1-S2-C3-C4 122°; C6-C7-N8-C9 -163° | 1.0 |

### CSc1cncc(OC(C)=O)c1

| conformer | shape | relative energy (kJ/mol) |
| --- | --- | --- |
| 1 | C1-S2-C3-C4 2°; C6-C7-O8-C9 -69°; C7-O8-C9-C10 -180° | 0.0 |
| 2 | C1-S2-C3-C4 128°; C6-C7-O8-C9 -130°; C7-O8-C9-C10 180° | 0.5 |
| 3 | C1-S2-C3-C4 122°; C6-C7-O8-C9 -63°; C7-O8-C9-C10 180° | 3.5 |
| 4 | C1-S2-C3-C4 -122°; C6-C7-O8-C9 -60°; C7-O8-C9-C10 -179° | 4.1 |